A relaxed molecule, calculated positions (Å). Atoms in the order of the SMILES, hydrogens last

**C=CCCO/C=C\NC(C)=O**

Double bonds: C1=C2, C6=C7, C9=O11

atom	x (Å)	y (Å)	z (Å)
C1	-2.017	-0.839	0.135
C2	-1.597	-1.343	-1.024
C3	-1.159	-0.516	-2.192
C4	0.305	-0.742	-2.543
O5	1.167	-0.402	-1.464
C6	1.279	0.949	-1.256
C7	1.227	1.440	-0.018
N8	0.981	0.622	1.080
C9	0.880	1.111	2.353
C10	0.597	0.075	3.411
O11	1.030	2.289	2.614
H12	-2.326	-1.480	0.948
H13	-2.070	0.231	0.293
H14	-1.549	-2.420	-1.150
H15	-1.321	0.542	-1.980
H16	-1.754	-0.768	-3.074
H17	0.578	-0.161	-3.428
H18	0.497	-1.794	-2.748
H19	1.461	1.570	-2.123
H20	1.386	2.482	0.204
H21	0.788	-0.347	0.896
H22	0.259	-0.872	2.997
H23	-0.154	0.469	4.092
H24	1.509	-0.094	3.981